Electron affinities of radicals (calculated, gas phase, 298.15 K, ±0.5 kcal/mol)

| radical | anion | electron affinity (kcal/mol) |
| --- | --- | --- |
| C=C[C](OC=N)C(=O)OC | C=C[C-](OC=N)C(=O)OC | 45.3 |
| C=C[C](OC=N)C(C)=O | C=C[C-](OC=N)C(C)=O | 47.4 |
| [CH2]C(=O)C(C=C)OC=N | C=CC(OC=N)C([CH2-])=O | 52.7 |